Reaction thermochemistry (computed, isolated molecules, 298.15 K, from a machine-learned potential, ±0.03 eV):

{"reaction": "CS(=O)(=O)C1CCCC(CN)N1 + C (methane) → CC1CCCC(S(C)(=O)=O)N1 + CN (methylamine)", "type": "exchange of groups with methane", "heat_of_reaction_ev": 0.238, "gibbs_energy_of_reaction_ev": 0.150}
{"reaction": "CS(=O)(=O)C1CCCC(CN)N1 + ClCl (chlorine) → CS(=O)(=O)C1CC(Cl)CC(CN)N1 + Cl (hydrogen chloride)", "type": "chlorination of a saturated carbon", "heat_of_reaction_ev": -1.257, "gibbs_energy_of_reaction_ev": -1.228}
{"reaction": "CS(=O)(=O)C1CCCC(CN)N1 + ClCl (chlorine) → CS(=O)(=O)C1(Cl)CCCC(CN)N1 + Cl (hydrogen chloride)", "type": "chlorination of a saturated carbon", "heat_of_reaction_ev": -1.285, "gibbs_energy_of_reaction_ev": -1.251}
{"reaction": "Fc1ccc(CC(F)S)cc1 + O[N+](=O)[O-] (nitric acid) → O=[N+]([O-])c1cc(F)ccc1CC(F)S + O (water)", "type": "nitration of the aromatic ring with nitric acid", "heat_of_reaction_ev": -1.147, "gibbs_energy_of_reaction_ev": -1.083}
{"reaction": "Fc1ccc(CC(F)S)cc1 + O[N+](=O)[O-] (nitric acid) → O=[N+]([O-])c1cc(CC(F)S)ccc1F + O (water)", "type": "nitration of the aromatic ring with nitric acid", "heat_of_reaction_ev": -0.994, "gibbs_energy_of_reaction_ev": -0.929}
{"reaction": "Fc1ccc(CC(F)S)cc1 + ClCl (chlorine) → Fc1ccc(CC(F)S)cc1Cl + Cl (hydrogen chloride)", "type": "chlorination of the aromatic ring", "heat_of_reaction_ev": -1.149, "gibbs_energy_of_reaction_ev": -1.121}
{"reaction": "Fc1ccc(CC(F)S)cc1 + ClCl (chlorine) → Fc1ccc(CC(F)(S)Cl)cc1 + Cl (hydrogen chloride)", "type": "chlorination of a saturated carbon", "heat_of_reaction_ev": -1.246, "gibbs_energy_of_reaction_ev": -1.211}
{"reaction": "Fc1ccc(CC(F)S)cc1 + C (methane) → CCc1ccc(F)cc1 + FCS", "type": "exchange of groups with methane", "heat_of_reaction_ev": 0.326, "gibbs_energy_of_reaction_ev": 0.206}
{"reaction": "Fc1ccc(CC(F)S)cc1 + C (methane) → CC(F)S + Cc1ccc(F)cc1", "type": "exchange of groups with methane", "heat_of_reaction_ev": 0.121, "gibbs_energy_of_reaction_ev": -0.017}
{"reaction": "Fc1ccc(CC(F)S)cc1 + ClCl (chlorine) → Fc1ccc(CC(F)S)c(Cl)c1 + Cl (hydrogen chloride)", "type": "chlorination of the aromatic ring", "heat_of_reaction_ev": -1.238, "gibbs_energy_of_reaction_ev": -1.221}
{"reaction": "Fc1ccc(CC(F)S)cc1 + ClCl (chlorine) → Fc1ccc(C(Cl)C(F)S)cc1 + Cl (hydrogen chloride)", "type": "chlorination of a saturated carbon", "heat_of_reaction_ev": -1.151, "gibbs_energy_of_reaction_ev": -1.125}
{"reaction": "CC(=O)Oc1ccnc(N(C)C)n1 + O[N+](=O)[O-] (nitric acid) → CC(=O)Oc1cc([N+](=O)[O-])nc(N(C)C)n1 + O (water)", "type": "nitration of the aromatic ring with nitric acid", "heat_of_reaction_ev": -1.207, "gibbs_energy_of_reaction_ev": -1.150}
{"reaction": "CC(=O)Oc1ccnc(N(C)C)n1 + ClCl (chlorine) → CN(C)c1nccc(OC(=O)CCl)n1 + Cl (hydrogen chloride)", "type": "chlorination of a saturated carbon", "heat_of_reaction_ev": -0.973, "gibbs_energy_of_reaction_ev": -0.926}
{"reaction": "CC(=O)Oc1ccnc(N(C)C)n1 + C (methane) → CC (ethane) + CN(C)c1nccc(OC=O)n1", "type": "exchange of groups with methane", "heat_of_reaction_ev": 0.401, "gibbs_energy_of_reaction_ev": 0.371}
{"reaction": "CC(=O)Oc1ccnc(N(C)C)n1 + ClCl (chlorine) → CC(=O)Oc1ccnc(N(C)CCl)n1 + Cl (hydrogen chloride)", "type": "chlorination of a saturated carbon", "heat_of_reaction_ev": -1.379, "gibbs_energy_of_reaction_ev": -1.304}
{"reaction": "CC(=O)Oc1ccnc(N(C)C)n1 + O (water) → CC(=O)O (acetic acid) + CN(C)c1nccc(O)n1", "type": "hydrolysis of the C(=O)-O bond", "heat_of_reaction_ev": -0.360, "gibbs_energy_of_reaction_ev": -0.398}
{"reaction": "CC(=O)Oc1ccnc(N(C)C)n1 + ClCl (chlorine) → CC(=O)Oc1nc(N(C)C)ncc1Cl + Cl (hydrogen chloride)", "type": "chlorination of the aromatic ring", "heat_of_reaction_ev": -1.148, "gibbs_energy_of_reaction_ev": -1.118}
{"reaction": "CC(=O)Oc1ccnc(N(C)C)n1 + O[N+](=O)[O-] (nitric acid) → CC(=O)Oc1nc(N(C)C)ncc1[N+](=O)[O-] + O (water)", "type": "nitration of the aromatic ring with nitric acid", "heat_of_reaction_ev": -1.168, "gibbs_energy_of_reaction_ev": -1.087}
{"reaction": "CC(=O)Oc1ccnc(N(C)C)n1 + ClCl (chlorine) → CC(=O)Oc1cc(Cl)nc(N(C)C)n1 + Cl (hydrogen chloride)", "type": "chlorination of the aromatic ring", "heat_of_reaction_ev": -1.356, "gibbs_energy_of_reaction_ev": -1.339}